Bonds broken and formed (calculated, gas phase, 298.15 K, bond dissociation enthalpies in kcal/mol, ±0.5 kcal/mol)

CC(C)(C)CN=CCO + hydrogen, [H][H] → methane, C + CC(C)CN=CCO
Broken: C-C in CC(C)(C)CN=CCO 88.8, H-H in hydrogen, [H][H] 104.1
Formed: C-H in methane, C 104.7, C-H in CC(C)CN=CCO 98.2
ΔH = 192.9 - 202.9 = -10.0 kcal/mol

CC(=O)OC(O)C(O)Cc1cccs1 + bromine, BrBr → CC(=O)OC(O)C(O)Br + BrCc1cccs1
Broken: C-C in CC(=O)OC(O)C(O)Cc1cccs1 73.4, Br-Br in bromine, BrBr 46.0
Formed: C-Br in CC(=O)OC(O)C(O)Br 65.3, C-Br in BrCc1cccs1 55.2
ΔH = 119.4 - 120.5 = -1.1 kcal/mol

CN(C)C(N)C(=O)OCS + hydrogen chloride, Cl → CN(C)C(N)Cl + O=COCS
Broken: C-C in CN(C)C(N)C(=O)OCS 84.9, Cl-H in hydrogen chloride, Cl 103.0
Formed: C-Cl in CN(C)C(N)Cl 84.9, C-H in O=COCS 99.6
ΔH = 187.9 - 184.5 = 3.4 kcal/mol

COCC(=O)C1CO1 + chlorine, ClCl → hydrogen chloride, Cl + COCC(=O)C1(Cl)CO1
Broken: H-C in COCC(=O)C1CO1 96.9, Cl-Cl in chlorine, ClCl 57.8
Formed: H-Cl in hydrogen chloride, Cl 103.0, C-Cl in COCC(=O)C1(Cl)CO1 79.3
ΔH = 154.7 - 182.3 = -27.6 kcal/mol

C=C(C=Cc1ccc([N+](=O)[O-])cc1)C(F)F + hydrogen chloride, Cl → C=C(C=Cc1ccc([N+](=O)[O-])cc1Cl)C(F)F + hydrogen, [H][H]
Broken: C-H in C=C(C=Cc1ccc([N+](=O)[O-])cc1)C(F)F 113.9, Cl-H in hydrogen chloride, Cl 103.0
Formed: C-Cl in C=C(C=Cc1ccc([N+](=O)[O-])cc1Cl)C(F)F 95.7, H-H in hydrogen, [H][H] 104.1
ΔH = 216.9 - 199.8 = 17.1 kcal/mol

CC(C)COC(=O)C(N)N(C)C + hydrogen sulfide, S → CN(C)C(N)C(=O)OCS + propane, CCC
Broken: C-C in CC(C)COC(=O)C(N)N(C)C 88.7, S-H in hydrogen sulfide, S 90.9
Formed: C-S in CN(C)C(N)C(=O)OCS 74.1, C-H in propane, CCC 98.4
ΔH = 179.6 - 172.5 = 7.1 kcal/mol